# Reaction thermochemistry (calculated, gas phase, 298.15 K, from a machine-learned potential, ±3 kJ/mol)

| reaction | type | reaction enthalpy (kJ/mol) | ΔG (kJ/mol) |
| --- | --- | --- | --- |
| CC(=O)Nc1cc(C(C)C)c(F)o1 + ClCl = CC(=O)Nc1oc(F)c(C(C)C)c1Cl + Cl | chlorination of the aromatic ring | -109 | -105 |
| CC(=O)Nc1cc(C(C)C)c(F)o1 + ClCl = CC(C)c1cc(NC(=O)CCl)oc1F + Cl | chlorination of a saturated carbon | -111 | -105 |
| CC(=O)Nc1cc(C(C)C)c(F)o1 + O[N+](=O)[O-] = CC(=O)Nc1oc(F)c(C(C)C)c1[N+](=O)[O-] + O | nitration of the aromatic ring with nitric acid | -111 | -101 |
| CC(=O)Nc1cc(C(C)C)c(F)o1 + O = CC(=O)O + CC(C)c1cc(N)oc1F | hydrolysis of the C(=O)-N bond | 10 | 4 |
| CC(=O)Nc1cc(C(C)C)c(F)o1 + C = CC + CC(C)c1cc(NC=O)oc1F | exchange of groups with methane | 38 | 37 |
| CC(=O)Nc1cc(C(C)C)c(F)o1 + C = CC + CCc1cc(NC(C)=O)oc1F | exchange of groups with methane | 18 | 13 |
| CC(=O)Nc1cc(C(C)C)c(F)o1 + ClCl = CC(=O)Nc1cc(C(C)(C)Cl)c(F)o1 + Cl | chlorination of a saturated carbon | -130 | -125 |